**Deprotonation enthalpy by substituent (computed, gas phase, 298.15 K, from a machine-learned potential, ±0.5 kcal/mol)**

| substituent | molecule | product | deprotonation enthalpy (kcal/mol) |
| --- | --- | --- | --- |
| 4-nitrophenyl | N#CCNC(=S)Nc1ccc([N+](=O)[O-])cc1 | N#CCNC(=S)[N-]c1ccc([N+](=O)[O-])cc1 | 317.6 |
| chloro | N#CCNC(=S)NCl | N#CCNC(=S)[N-]Cl | 323.0 |
| 2-hydroxyethyl | N#CCNC(=S)NCCO | N#CCNC(=S)[N-]CCO | 331.5 |
| benzyl | N#CCNC(=S)NCc1ccccc1 | N#CCNC(=S)[N-]Cc1ccccc1 | 332.9 |
| isopropyl | CC(C)NC(=S)NCC#N | CC(C)[N-]C(=S)NCC#N | 335.5 |
| H | N#CCNC(N)=S | N#CCNC([NH-])=S | 335.6 |